**Geometry, calculated (isolated molecules, Å, at the energy minimum)**

**CC(=O)OCC(C#N)C#N, C6H6N2O2**

Rotational constants (GHz): 2.280, 0.845, 0.691

16
CC(=O)OCC(C#N)C#N C6H6N2O2
C 0.636 -0.865 -2.567
C -0.090 -0.125 -1.491
O -0.500 1.005 -1.551
O -0.230 -0.894 -0.381
C -0.914 -0.278 0.698
C -0.013 0.754 1.402
C -0.731 1.316 2.550
N -1.346 1.740 3.432
C 1.257 0.146 1.817
N 2.256 -0.352 2.112
H 0.669 -0.257 -3.462
H 0.141 -1.812 -2.765
H 1.646 -1.085 -2.226
H -1.811 0.228 0.349
H -1.170 -1.080 1.384
H 0.200 1.560 0.699

**CC(=O)OC[C@H](C#N)CCO, C7H11NO3**

Rotational constants (GHz): 1.167, 0.999, 0.626

22
CC(=O)OC[C@H](C#N)CCO C7H11NO3
C 2.211 1.817 -1.412
C 0.900 1.467 -0.783
O -0.173 1.531 -1.335
O 1.074 1.057 0.483
C -0.094 0.724 1.246
C -0.293 -0.791 1.305
C 0.875 -1.406 1.950
N 1.799 -1.896 2.443
C -0.560 -1.462 -0.051
C -2.004 -1.333 -0.516
O -2.487 -0.007 -0.549
H 2.709 2.582 -0.821
H 2.045 2.168 -2.424
H 2.852 0.938 -1.418
H -0.971 1.198 0.821
H 0.099 1.109 2.244
H -1.152 -0.965 1.959
H -0.332 -2.526 0.031
H 0.123 -1.057 -0.798
H -2.099 -1.812 -1.496
H -2.656 -1.869 0.174
H -1.866 0.532 -1.054